Computed deprotonation enthalpies (gas phase, 298.15 K, ±0.02 eV)

**CC(=O)OC(=O)C=CC(O)c1ccc(Cl)cc1**

| ion formed | atom | deprotonation enthalpy (eV) |
| --- | --- | --- |
| CC(=O)OC(=O)C=CC([O-])c1ccc(Cl)cc1 | O | 15.125 |
| [CH2-]C(=O)OC(=O)C=CC(O)c1ccc(Cl)cc1 | C | 15.241 |

**C#CCC(=N)c1ccc(C#N)cc1**

| ion formed | atom | deprotonation enthalpy (eV) |
| --- | --- | --- |
| [C-]#CCC(=N)c1ccc(C#N)cc1 | C | 15.784 |

**C=CCNC(=O)CN(C)C**

| ion formed | atom | deprotonation enthalpy (eV) |
| --- | --- | --- |
| C=CC[N-]C(=O)CN(C)C | N | 15.530 |
| C=CCNC(=O)[CH-]N(C)C | C | 16.215 |